Calculated conformers (isolated molecules, atoms numbered as in the SMILES, hydrogens last, ±0.004 eV)

O=[N+]([O-])c1ccc(CSCB(O)O)cc1:

conformer  shape                                                                                           energy above the lowest (eV)
1          O1-N2-C4-C5 -179°; C6-C7-C8-S9 78°; C7-C8-S9-C10 64°; C8-S9-C10-B11 -81°; S9-C10-B11-O12 -23°   0.000
2          O1-N2-C4-C5 3°; C6-C7-C8-S9 72°; C7-C8-S9-C10 63°; C8-S9-C10-B11 -159°; S9-C10-B11-O12 29°      0.056
3          O1-N2-C4-C5 -1°; C6-C7-C8-S9 105°; C7-C8-S9-C10 -63°; C8-S9-C10-B11 -75°; S9-C10-B11-O12 -96°   0.195
4          O1-N2-C4-C5 179°; C6-C7-C8-S9 108°; C7-C8-S9-C10 -64°; C8-S9-C10-B11 180°; S9-C10-B11-O12 -12°  0.250
5          O1-N2-C4-C5 180°; C6-C7-C8-S9 82°; C7-C8-S9-C10 179°; C8-S9-C10-B11 -80°; S9-C10-B11-O12 80°    0.278

O=[N+]([O-])c1ccc(CSCC(F)(F)F)cc1:

conformer  shape                                                                                            energy above the lowest (eV)
1          O1-N2-C4-C5 1°; C6-C7-C8-S9 66°; C7-C8-S9-C10 56°; C8-S9-C10-C11 79°; S9-C10-C11-F12 -62°        0.000
2          O1-N2-C4-C5 0°; C6-C7-C8-S9 92°; C7-C8-S9-C10 -178°; C8-S9-C10-C11 -82°; S9-C10-C11-F12 61°      0.075
3          O1-N2-C4-C5 1°; C6-C7-C8-S9 67°; C7-C8-S9-C10 64°; C8-S9-C10-C11 -108°; S9-C10-C11-F12 62°       0.097
4          O1-N2-C4-C5 179°; C6-C7-C8-S9 112°; C7-C8-S9-C10 -61°; C8-S9-C10-C11 -175°; S9-C10-C11-F12 -58°  0.124

O=[N+]([O-])c1ccc(CSCC2CCC2)cc1:

conformer  shape                                                                                            energy above the lowest (eV)
1          O1-N2-C4-C5 179°; C6-C7-C8-S9 111°; C7-C8-S9-C10 -60°; C8-S9-C10-C11 -69°; S9-C10-C11-C12 -168°  0.000
2          O1-N2-C4-C5 -179°; C6-C7-C8-S9 48°; C7-C8-S9-C10 59°; C8-S9-C10-C11 79°; S9-C10-C11-C12 -75°     0.018
3          O1-N2-C4-C5 -2°; C6-C7-C8-S9 111°; C7-C8-S9-C10 -60°; C8-S9-C10-C11 91°; S9-C10-C11-C12 169°     0.020
4          O1-N2-C4-C5 1°; C6-C7-C8-S9 69°; C7-C8-S9-C10 62°; C8-S9-C10-C11 -179°; S9-C10-C11-C12 172°      0.023
5          O1-N2-C4-C5 -179°; C6-C7-C8-S9 70°; C7-C8-S9-C10 63°; C8-S9-C10-C11 174°; S9-C10-C11-C12 -68°    0.028

O=[N+]([O-])c1ccc(CSC[C@@H]2CO2)cc1:

conformer  shape                                                                                           energy above the lowest (eV)
1          O1-N2-C4-C5 -1°; C6-C7-C8-S9 110°; C7-C8-S9-C10 -64°; C8-S9-C10-C11 -71°; S9-C10-C11-C12 150°   0.000
2          O1-N2-C4-C5 -179°; C6-C7-C8-S9 71°; C7-C8-S9-C10 50°; C8-S9-C10-C11 73°; S9-C10-C11-C12 25°     0.029
3          O1-N2-C4-C5 2°; C6-C7-C8-S9 48°; C7-C8-S9-C10 61°; C8-S9-C10-C11 68°; S9-C10-C11-C12 -104°      0.089
4          O1-N2-C4-C5 1°; C6-C7-C8-S9 89°; C7-C8-S9-C10 -176°; C8-S9-C10-C11 -67°; S9-C10-C11-C12 150°    0.099
5          O1-N2-C4-C5 179°; C6-C7-C8-S9 114°; C7-C8-S9-C10 -58°; C8-S9-C10-C11 -73°; S9-C10-C11-C12 -93°  0.121